Calculated deprotonation enthalpies (gas phase, 298.15 K, machine-learned potential, ±0.02 eV)

**CC(=O)C1CCC1S**

ion formed: atom, deprotonation enthalpy (eV)
CC(=O)C1CCC1[S-]: S, 14.862
[CH2-]C(=O)C1CCC1S: C, 15.551
CC(=O)[C-]1CCC1S: C, 15.615

**CCCC(O)CCl**

CCCC([O-])CCl: O, 15.796

**C1CC2CNCC2CO1**

C1CC2C[N-]CC2CO1: N, 16.815